Bond dissociation enthalpies, calculated (isolated molecules, 298.15 K, ±2 kJ/mol)

COC(C)(O)C=O:

bond	radicals formed	bond dissociation enthalpy (kJ/mol)
C-O	[CH3] (methyl radical) + CC([O])(O)C=O	339.7
C-O	C[O] (methoxy radical) + C[C](O)C=O	290.7
C-C	CO[C](O)C=O + [CH3] (methyl radical)	291.1
C-O	CO[C](C)C=O + [OH] (hydroxyl radical)	357.5
C-C	CO[C](C)O + [CH]=O (formyl radical)	334.5
C-H	[CH2]OC(C)(O)C=O + [H] (hydrogen atom)	405.9
C-H	[CH2]C(O)(C=O)OC + [H] (hydrogen atom)	432.7
O-H	COC(C)([O])C=O + [H] (hydrogen atom)	434.2
C-H	COC(C)(O)[C]=O + [H] (hydrogen atom)	384.9

N#Cc1c[nH]c(C(=O)O)n1:

bond	radicals formed	bond dissociation enthalpy (kJ/mol)
C-C	[C]#N + O=C(O)c1n[c]c[nH]1	572.0
C-C	N#Cc1c[nH][c]n1 + O=[C]O	468.6
C-O	N#Cc1c[nH]c([C]=O)n1 + [OH] (hydroxyl radical)	470.7
C-H	N#Cc1[c][nH]c(C(=O)O)n1 + [H] (hydrogen atom)	512.5
N-H	N#CC1=C[N]C(C(=O)O)=N1 + [H] (hydrogen atom)	442.5
O-H	N#Cc1c[nH]c(C([O])=O)n1 + [H] (hydrogen atom)	478.4

NC(N)c1cc(Br)no1:

bond	radicals formed	bond dissociation enthalpy (kJ/mol)
C-N	[NH2] (amino radical) + N[CH]c1cc(Br)no1	285.3
C-C	N[CH]N + Brc1c[c]on1	434.2
C-Br	NC(N)c1c[c]no1 + [Br] (bromine atom)	347.1
N-H	[NH]C(N)c1cc(Br)no1 + [H] (hydrogen atom)	425.7
C-H	N[C](N)c1cc(Br)no1 + [H] (hydrogen atom)	322.0
C-H	NC(N)c1[c]c(Br)no1 + [H] (hydrogen atom)	513.6

Cc1nnn(C)n1:

bond	radicals formed	bond dissociation enthalpy (kJ/mol)
C-C	[CH3] (methyl radical) + Cn1n[c]nn1	480.5
C-N	CC1=N[N]N=N1 + [CH3] (methyl radical)	408.1
C-H	[CH2]c1nnn(C)n1 + [H] (hydrogen atom)	392.7
C-H	[CH2]n1nnc(C)n1 + [H] (hydrogen atom)	400.4

COCCCCCNC(C)=O:

bond	radicals formed	bond dissociation enthalpy (kJ/mol)
C-O	[CH3] (methyl radical) + CC(=O)NCCCCC[O]	348.4
C-O	C[O] (methoxy radical) + [CH2]CCCCNC(C)=O	362.3
C-C	[CH2]OC + [CH2]CCCNC(C)=O	364.7
C-C	[CH2]COC + [CH2]CCNC(C)=O	378.6
C-C	[CH2]CCOC + [CH2]CNC(C)=O	379.2
C-C	[CH2]CCCOC + [CH2]NC(C)=O	350.9
C-N	[CH2]CCCCOC + CC([NH])=O	403.7
C-N	COCCCCC[NH] + C[C]=O (acetyl radical)	404.9
C-C	COCCCCCN[C]=O + [CH3] (methyl radical)	367.6
C-H	[CH2]OCCCCCNC(C)=O + [H] (hydrogen atom)	404.7
C-H	CO[CH]CCCCNC(C)=O + [H] (hydrogen atom)	398.6
C-H	COC[CH]CCCNC(C)=O + [H] (hydrogen atom)	406.4
C-H	COCC[CH]CCNC(C)=O + [H] (hydrogen atom)	404.3
C-H	COCCC[CH]CNC(C)=O + [H] (hydrogen atom)	417.4
C-H	COCCCC[CH]NC(C)=O + [H] (hydrogen atom)	393.0
N-H	COCCCCC[N]C(C)=O + [H] (hydrogen atom)	453.1
C-H	[CH2]C(=O)NCCCCCOC + [H] (hydrogen atom)	413.7

OCc1ccc(-c2ccccc2)cn1:

bond	radicals formed	bond dissociation enthalpy (kJ/mol)
C-O	[OH] (hydroxyl radical) + [CH2]c1ccc(-c2ccccc2)cn1	351.5
C-C	[CH2]O + [c]1ccc(-c2ccccc2)cn1	410.8
C-C	OCc1cc[c]cn1 + [c]1ccccc1 (phenyl radical)	498.9
O-H	[O]Cc1ccc(-c2ccccc2)cn1 + [H] (hydrogen atom)	445.1
C-H	O[CH]c1ccc(-c2ccccc2)cn1 + [H] (hydrogen atom)	330.8
C-H	OCc1[c]cc(-c2ccccc2)cn1 + [H] (hydrogen atom)	473.3
C-H	OCc1c[c]c(-c2ccccc2)cn1 + [H] (hydrogen atom)	469.9
C-H	OCc1ccc(-c2[c]cccc2)cn1 + [H] (hydrogen atom)	471.3
C-H	OCc1ccc(-c2c[c]ccc2)cn1 + [H] (hydrogen atom)	472.0
C-H	OCc1ccc(-c2cc[c]cc2)cn1 + [H] (hydrogen atom)	473.2
C-H	OCc1ccc(-c2ccccc2)[c]n1 + [H] (hydrogen atom)	451.4

N#CCC(O)=CCc1ccccc1:

bond	radicals formed	bond dissociation enthalpy (kJ/mol)
C-C	[C]#N + [CH2]C(O)=CCc1ccccc1	449.8
C-C	[CH2]C#N + O[C]=CCc1ccccc1	399.5
C-O	N#CC[C]=CCc1ccccc1 + [OH] (hydroxyl radical)	466.7
C-C	[CH]=C(O)CC#N + [CH2]c1ccccc1 (benzyl radical)	384.0
C-C	[CH2]C=C(O)CC#N + [c]1ccccc1 (phenyl radical)	368.2
C-H	N#C[CH]C(O)=CCc1ccccc1 + [H] (hydrogen atom)	344.4
O-H	N#CCC([O])=CCc1ccccc1 + [H] (hydrogen atom)	344.0
C-H	N#CCC(O)=[C]Cc1ccccc1 + [H] (hydrogen atom)	465.8
C-H	N#CCC(O)=C[CH]c1ccccc1 + [H] (hydrogen atom)	339.8
C-H	N#CCC(O)=CCc1[c]cccc1 + [H] (hydrogen atom)	471.5
C-H	N#CCC(O)=CCc1c[c]ccc1 + [H] (hydrogen atom)	471.5
C-H	N#CCC(O)=CCc1cc[c]cc1 + [H] (hydrogen atom)	473.4

COC(=O)c1csc(C(=O)O)n1:

bond	radicals formed	bond dissociation enthalpy (kJ/mol)
C-O	[CH3] (methyl radical) + [O]C(=O)c1csc(C(=O)O)n1	374.9
C-O	C[O] (methoxy radical) + O=[C]c1csc(C(=O)O)n1	424.4
C-C	CO[C]=O + O=C(O)c1n[c]cs1	452.8
C-C	COC(=O)c1cs[c]n1 + O=[C]O	436.1
C-O	COC(=O)c1csc([C]=O)n1 + [OH] (hydroxyl radical)	463.1
C-H	[CH2]OC(=O)c1csc(C(=O)O)n1 + [H] (hydrogen atom)	416.6
C-H	COC(=O)c1[c]sc(C(=O)O)n1 + [H] (hydrogen atom)	502.5
O-H	COC(=O)c1csc(C([O])=O)n1 + [H] (hydrogen atom)	473.5